Conformers, computed (isolated molecules, atoms numbered as in the SMILES, hydrogens last, ±0.4 kJ/mol):

**NS(=O)(=O)[C@H]1CN[C@@H](OC(=O)c2cncc3cscc23)COC1**

conformer	shape	relative energy (kJ/mol)
1	H24-N1-S2-O3 -130°; N1-S2-C5-C6 -62°; N7-C8-O9-C10 -70°; C8-O9-C10-O11 1°; O9-C10-C12-C13 -1°	0.00
2	H24-N1-S2-O3 3°; N1-S2-C5-C6 -61°; N7-C8-O9-C10 -156°; C8-O9-C10-O11 -4°; O9-C10-C12-C13 0°	6.85
3	H24-N1-S2-O3 -126°; N1-S2-C5-C6 174°; N7-C8-O9-C10 -156°; C8-O9-C10-O11 -4°; O9-C10-C12-C13 -1°	7.32
4	H24-N1-S2-O3 -126°; N1-S2-C5-C6 173°; N7-C8-O9-C10 -156°; C8-O9-C10-O11 -4°; O9-C10-C12-C13 -180°	11.63

**NS(=O)(=O)C1CNC1**

conformer	shape	relative energy (kJ/mol)
1	H9-N1-S2-O3 125°; N1-S2-C5-C6 170°	0.00
2	H9-N1-S2-O3 -130°; N1-S2-C5-C6 52°	2.32
3	H9-N1-S2-O3 46°; N1-S2-C5-C6 -71°	5.74
4	H9-N1-S2-O3 1°; N1-S2-C5-C6 50°	6.28
5	H9-N1-S2-O3 -1°; N1-S2-C5-C6 170°	9.49

**NS(=O)(=O)[C@H]1CN[C@@H]1CCO**

conformer	shape	relative energy (kJ/mol)
1	H12-N1-S2-O3 -136°; N1-S2-C5-C6 71°; N7-C8-C9-C10 -48°; C8-C9-C10-O11 66°; C9-C10-O11-H23 -47°; hydrogen bond O11-H···N7 1.98 Å	0.00
2	H12-N1-S2-O3 -125°; N1-S2-C5-C6 -169°; N7-C8-C9-C10 -45°; C8-C9-C10-O11 68°; C9-C10-O11-H23 -50°; hydrogen bond O11-H···N7 1.98 Å	0.57
3	H12-N1-S2-O3 -127°; N1-S2-C5-C6 -50°; N7-C8-C9-C10 -165°; C8-C9-C10-O11 -56°; C9-C10-O11-H23 97°; hydrogen bond O11-H···O3 2.03 Å	3.19
4	H12-N1-S2-O3 -160°; N1-S2-C5-C6 -176°; N7-C8-C9-C10 -165°; C8-C9-C10-O11 -51°; C9-C10-O11-H23 -64°; hydrogen bond N1-H···O11 2.15 Å	4.97
5	H12-N1-S2-O3 -9°; N1-S2-C5-C6 72°; N7-C8-C9-C10 54°; C8-C9-C10-O11 -74°; C9-C10-O11-H23 40°; hydrogen bond O11-H···N7 2.03 Å	5.27

**NS(=O)(=O)[C@H]1CN[C@@H]2CCNC[C@H]21**

conformer	shape	relative energy (kJ/mol)
1	H14-N1-S2-O3 -5°; N1-S2-C5-C6 59°; N7 on C8 equatorial; C5 on C13 equatorial	0.00
2	H14-N1-S2-O3 -3°; N1-S2-C5-C6 176°; N7 on C8 equatorial; C5 on C13 equatorial	3.29
3	H14-N1-S2-O3 -4°; N1-S2-C5-C6 59°; N7 on C8 equatorial; C5 on C13 equatorial	3.50
4	H14-N1-S2-O3 -130°; N1-S2-C5-C6 -62°; N7 on C8 equatorial; C5 on C13 equatorial	7.41
5	H14-N1-S2-O3 -3°; N1-S2-C5-C6 57°	27.29

**NS(=O)(=O)[C@H]1CN[C@@H]2CCNC[C@@H]21**

conformer	shape	relative energy (kJ/mol)
1	H14-N1-S2-O3 -2°; N1-S2-C5-C6 177°; N7 on C8 axial; C5 on C13 equatorial	0.00
2	H14-N1-S2-O3 -7°; N1-S2-C5-C6 58°; N7 on C8 axial; C5 on C13 equatorial	0.77
3	H14-N1-S2-O3 5°; N1-S2-C5-C6 -65°; N7 on C8 axial; C5 on C13 equatorial	5.05
4	H14-N1-S2-O3 -130°; N1-S2-C5-C6 -58°; N7 on C8 equatorial; C5 on C13 axial	8.01
5	H14-N1-S2-O3 -7°; N1-S2-C5-C6 61°; N7 on C8 equatorial; C5 on C13 axial	9.67

**NS(=O)(=O)[C@H]1CN[C@H]2COCC[C@H]2C1**

conformer	shape	relative energy (kJ/mol)
1	H15-N1-S2-O3 -131°; N1-S2-C5-C6 63°; S2 on C5 equatorial; C9 on C8 axial; C12 on C13 equatorial; N7 on C8 equatorial; C14 on C13 axial	0.00
2	H15-N1-S2-O3 -127°; N1-S2-C5-C6 174°; S2 on C5 equatorial; C9 on C8 axial; C12 on C13 equatorial; N7 on C8 equatorial; C14 on C13 axial	0.06
3	H15-N1-S2-O3 4°; N1-S2-C5-C6 -64°; S2 on C5 equatorial; C9 on C8 axial; C12 on C13 equatorial; N7 on C8 equatorial; C14 on C13 axial	0.26
4	H15-N1-S2-O3 127°; N1-S2-C5-C6 65°	11.63
5	H15-N1-S2-O3 7°; N1-S2-C5-C6 -56°	14.17